Geometry and vibrations (calculated, isolated molecules, Å, at the energy minimum)

**CC(=O)O[C@@H]1CC[C@H](CN)C1=O, C8H13NO3**

Vibrational wavenumbers, cm⁻¹: 35, 43, 84, 127, 132, 156, 168, 214, 270, 301, 321, 348, 407, 454, 527, 560, 608, 625, 654, 694, 767, 855, 882, 899, 932, 955, 985, 1012, 1041, 1058, 1074, 1076, 1094, 1137, 1179, 1195, 1210, 1232, 1277, 1282, 1292, 1325, 1347, 1352, 1380, 1392, 1416, 1435, 1480, 1487, 1488, 1506, 1517, 1659, 1789, 1804, 2992, 3009, 3064, 3068, 3070, 3076, 3100, 3117, 3132, 3144, 3185, 3502, 3589
Zero-point energy: 132.4 kcal/mol
Entropy at 298.15 K (vibrations below 60 cm^-1 counted as 60): 457.8 J/(mol K)
Rotational constants (GHz): 1.623, 0.671, 0.599

25
CC(=O)O[C@@H]1CC[C@H](CN)C1=O C8H13NO3
C 1.176 -1.583 3.162
H 0.351 -0.560 -2.808
O -1.277 1.138 0.992
O 1.369 -0.370 1.088
H -2.023 -1.476 0.255
C -0.529 0.751 -1.301
H 1.362 -0.265 -1.391
C -0.251 -1.664 -1.012
C 0.739 -1.099 1.815
H -0.401 4.075 -1.261
H 0.410 -1.351 3.898
H 0.511 -2.389 -0.736
H -1.442 0.782 -1.909
C 0.341 -0.433 -1.727
H -0.965 -2.173 -1.660
C -0.971 0.385 0.101
H 0.968 2.119 -0.655
C 0.141 2.110 -1.375
H 2.114 -1.111 3.428
N -0.841 3.170 -1.167
C -0.987 -1.146 0.229
O -0.471 -1.585 1.490
H 1.297 -2.665 3.137
H 0.572 2.232 -2.370
H -1.193 3.108 -0.220

**O=S(=O)(Nc1cnsc1)[C@@H]1CC[C@@H](NC[C@@H]2C[C@@H]3C[C@@H]3S2)N1, C13H20N4O2S3**

Vibrational wavenumbers, cm⁻¹: 14, 19, 33, 38, 50, 64, 68, 112, 117, 136, 145, 193, 221, 258, 267, 289, 294, 311, 330, 340, 386, 417, 420, 453, 460, 496, 505, 540, 558, 574, 616, 628, 639, 645, 665, 694, 698, 746, 751, 801, 810, 815, 816, 838, 843, 871, 883, 886, 888, 901, 919, 931, 960, 981, 987, 998, 1009, 1011, 1044, 1063, 1067, 1073, 1088, 1102, 1118, 1120, 1136, 1165, 1169, 1184, 1195, 1208, 1220, 1237, 1237, 1244, 1274, 1278, 1302, 1314, 1323, 1330, 1332, 1341, 1356, 1369, 1380, 1383, 1398, 1401, 1411, 1450, 1482, 1485, 1487, 1493, 1496, 1500, 1512, 1590, 3019, 3020, 3035, 3039, 3042, 3076, 3082, 3090, 3098, 3124, 3135, 3149, 3183, 3186, 3194, 3232, 3265, 3514, 3560, 3572
Zero-point energy: 213.4 kcal/mol
Entropy at 298.15 K (vibrations below 60 cm^-1 counted as 60): 630.5 J/(mol K)
Rotational constants (GHz): 0.486, 0.096, 0.087

42
O=S(=O)(Nc1cnsc1)[C@@H]1CC[C@@H](NC[C@@H]2C[C@@H]3C[C@@H]3S2)N1 C13H20N4O2S3
S 1.367 3.391 -0.828
H 2.512 -3.051 1.913
H 0.170 -6.532 2.598
H -0.248 1.152 -3.027
H 0.178 3.449 1.033
O 1.376 4.205 -2.000
N 0.123 -1.100 -1.136
H -2.357 3.390 1.184
H -0.864 2.628 -2.302
N 0.603 1.001 -0.045
H 2.078 -4.145 0.602
H -0.865 -0.331 0.598
H 2.023 -1.379 -0.322
H -1.998 1.429 -0.566
H 0.532 -1.741 1.612
O 2.526 3.239 -0.010
S -0.899 -3.441 0.717
H 1.709 1.362 -1.853
H -0.645 -1.674 -1.465
C 1.675 -3.557 1.429
C -1.380 0.799 -1.203
C -2.277 4.049 0.330
C 0.858 1.733 -1.277
C 0.680 -2.535 0.877
H 1.447 0.626 0.363
C -0.413 0.003 -0.341
H -0.567 5.730 -1.991
C -1.054 4.421 -0.288
C 1.099 -1.948 -0.465
C -0.541 -4.486 2.122
S -2.965 5.513 -1.464
H -2.036 0.157 -1.787
H -1.257 -4.465 2.929
C -0.451 1.647 -2.083
H 0.496 -5.995 0.880
N -3.374 4.562 -0.189
H 1.249 -4.429 3.446
C -1.289 5.277 -1.334
C 0.298 -5.714 1.904
H 1.340 -2.767 -1.144
N 0.202 3.981 0.174
C 0.938 -4.452 2.412

**CS(=O)(=O)c1ccccc1SC[C@@H]1CCCNCC1, C14H21NO2S2**

Vibrational wavenumbers, cm⁻¹: 34, 52, 61, 71, 87, 110, 134, 160, 172, 186, 200, 230, 248, 268, 278, 286, 309, 337, 338, 345, 385, 421, 432, 465, 479, 507, 541, 550, 564, 603, 661, 677, 729, 744, 758, 765, 770, 794, 831, 858, 860, 896, 912, 939, 949, 977, 978, 987, 1011, 1036, 1053, 1057, 1064, 1065, 1087, 1105, 1125, 1129, 1157, 1178, 1180, 1185, 1226, 1228, 1246, 1271, 1273, 1287, 1307, 1314, 1329, 1340, 1350, 1356, 1364, 1377, 1389, 1398, 1406, 1414, 1454, 1455, 1465, 1468, 1483, 1486, 1492, 1496, 1501, 1512, 1540, 1606, 1626, 2975, 3006, 3013, 3021, 3022, 3028, 3049, 3056, 3059, 3059, 3071, 3081, 3087, 3103, 3163, 3182, 3185, 3197, 3208, 3221, 3540
Zero-point energy: 211.8 kcal/mol
Entropy at 298.15 K (vibrations below 60 cm^-1 counted as 60): 580.0 J/(mol K)
Rotational constants (GHz): 0.432, 0.265, 0.234

40
CS(=O)(=O)c1ccccc1SC[C@@H]1CCCNCC1 C14H21NO2S2
C 1.807 3.497 -0.062
C 2.907 1.599 0.912
H -1.285 -1.196 2.960
H 3.171 3.609 1.598
H -1.256 1.772 -1.915
H 2.623 -1.439 -2.075
H -0.831 -1.843 -1.126
S 0.597 0.276 -2.184
H 3.576 1.158 1.636
C -1.165 0.689 -1.992
C 1.185 2.664 -0.981
H -2.339 0.841 2.452
H -3.537 -2.035 0.269
H -2.574 -3.389 -0.278
H -2.990 -1.580 2.842
S 2.560 -0.984 0.243
H 1.630 4.562 -0.101
H -1.587 0.392 -2.953
H -1.354 1.575 0.475
C -1.907 -0.008 -0.851
H 3.572 -2.577 -1.073
O 1.305 -1.664 0.393
C -2.394 0.103 1.649
C -1.438 0.485 0.521
H 4.224 -0.948 -1.413
H -0.780 -2.316 1.133
C -2.510 -2.357 0.075
C 2.257 0.757 0.008
C 3.322 -1.533 -1.250
C 2.673 2.966 0.887
C 1.381 1.281 -0.954
H -2.950 0.318 -0.959
C -2.116 -1.277 2.258
H 0.542 3.086 -1.741
C -1.873 -1.524 -1.037
N -1.771 -2.343 1.329
H -3.420 0.145 1.273
H -2.361 -1.766 -1.987
O 3.542 -1.094 1.282
H -0.439 0.100 0.735

**COC(=O)[C@@](O)(C#N)Cc1ccc(F)cc1, C11H10FNO3**

Vibrational wavenumbers, cm⁻¹: 30, 45, 69, 79, 96, 124, 149, 165, 184, 214, 263, 312, 358, 360, 381, 418, 423, 429, 438, 475, 505, 553, 603, 618, 645, 728, 774, 780, 826, 833, 855, 866, 922, 959, 981, 999, 1036, 1068, 1080, 1112, 1144, 1179, 1186, 1220, 1234, 1253, 1268, 1316, 1323, 1342, 1357, 1436, 1451, 1478, 1487, 1499, 1505, 1554, 1643, 1660, 1800, 2287, 3070, 3072, 3127, 3160, 3183, 3194, 3201, 3216, 3218, 3711
Zero-point energy: 122.3 kcal/mol
Entropy at 298.15 K (vibrations below 60 cm^-1 counted as 60): 515.4 J/(mol K)
Rotational constants (GHz): 0.969, 0.340, 0.298

26
COC(=O)[C@@](O)(C#N)Cc1ccc(F)cc1 C11H10FNO3
C 1.567 -1.111 -0.221
C -0.943 -0.097 -2.014
H -0.149 -2.107 0.613
H 0.737 0.632 3.726
H 2.150 1.372 2.920
C -2.610 1.471 -1.349
C 2.428 -2.166 0.360
C -0.853 -0.567 -0.702
C 1.617 0.118 0.695
H 2.369 0.163 -1.396
H -1.617 -0.360 1.291
C 0.125 -1.648 -0.335
O 2.045 -0.745 -1.482
C -1.822 0.926 -2.346
H 0.510 1.787 2.378
H -3.200 1.472 0.704
F -3.462 2.459 -1.663
H -1.903 1.297 -3.356
O 1.141 -0.131 1.903
H -0.317 -0.534 -2.779
C -1.670 0.003 0.273
O 2.043 1.176 0.309
C -2.557 1.027 -0.041
H 0.154 -2.429 -1.094
N 3.079 -3.008 0.813
C 1.138 1.002 2.790

**N#Cc1ccc(Cl)c(F)c1, C7H3ClFN**

Vibrational wavenumbers, cm⁻¹: 87, 137, 188, 231, 280, 344, 426, 432, 475, 534, 591, 627, 628, 716, 732, 839, 899, 962, 975, 1092, 1162, 1172, 1272, 1289, 1319, 1450, 1526, 1617, 1652, 2284, 3212, 3224, 3226
Zero-point energy: 50.9 kcal/mol
Entropy at 298.15 K (vibrations below 60 cm^-1 counted as 60): 377.5 J/(mol K)
Rotational constants (GHz): 2.928, 0.670, 0.545

13
N#Cc1ccc(Cl)c(F)c1 C7H3ClFN
H -1.513 -0.752 1.619
N -0.716 2.509 2.629
C -0.492 1.726 1.806
C 0.950 0.142 -1.231
C -0.209 0.761 0.784
C -0.539 -1.407 -0.162
C 0.342 -1.107 -1.195
Cl 0.667 -2.277 -2.405
C 0.677 1.078 -0.245
H 1.633 0.370 -2.036
C -0.824 -0.490 0.830
H 1.146 2.050 -0.271
F -1.122 -2.602 -0.124

**COCC[C@@H](C=O)CN, C6H13NO2**

Vibrational wavenumbers, cm⁻¹: 38, 74, 100, 130, 135, 202, 233, 290, 300, 303, 319, 337, 502, 572, 696, 781, 828, 877, 926, 954, 982, 1031, 1054, 1081, 1134, 1161, 1174, 1188, 1197, 1215, 1252, 1268, 1324, 1342, 1382, 1397, 1416, 1422, 1439, 1476, 1482, 1500, 1508, 1516, 1539, 1659, 1771, 2915, 2988, 2995, 3010, 3021, 3030, 3048, 3050, 3084, 3104, 3139, 3506, 3591
Zero-point energy: 121.5 kcal/mol
Entropy at 298.15 K (vibrations below 60 cm^-1 counted as 60): 425.8 J/(mol K)
Rotational constants (GHz): 3.044, 0.835, 0.752

22
COCC[C@@H](C=O)CN C6H13NO2
C 0.667 2.545 -0.121
H -1.463 -2.903 -0.655
H -2.947 -2.170 -1.305
O -1.775 -0.892 -0.269
C -0.374 0.590 0.956
H -0.519 1.126 -1.102
H -1.206 1.241 1.233
H 2.934 0.966 0.316
H 1.816 0.734 -1.754
H 3.121 -0.592 -0.102
C -2.274 -2.196 -0.453
H -0.047 -1.520 0.668
H -2.822 -2.538 0.430
C 0.265 1.112 -0.336
C 1.425 0.268 -0.844
H 1.043 -0.714 -1.123
O 1.781 2.985 -0.288
H -0.145 3.212 0.226
N 2.438 0.092 0.195
H -1.395 -1.130 1.744
H 0.359 0.613 1.762
C -0.882 -0.828 0.823